## Calculated proton affinities (gas phase, 298.15 K, from a machine-learned potential, ±0.02 eV)

### CC(=O)CCC(C)Br

ion formed	atom	proton affinity (eV)
CC(=[OH+])CCC(C)Br	O	8.757

### CC(Br)CCC(=O)O

ion formed	atom	proton affinity (eV)
CC(Br)CCC(O)=[OH+]	O	8.581

### CC(Br)CCC1CO1

ion formed	atom	proton affinity (eV)
CC(Br)CCC1C[OH+]1	O	8.704